Electron affinities of radicals (calculated, isolated molecules, 298.15 K, from a machine-learned potential, ±3 kJ/mol)

{"radical": "C#CC(CC1CC1)C(=O)N[CH]C(=O)OC", "anion": "C#CC(CC1CC1)C(=O)N[CH-]C(=O)OC", "electron_affinity_kj_per_mol": 167}
{"radical": "C#C[C](CC1CC1)C(=O)NCC(=O)OC", "anion": "C#C[C-](CC1CC1)C(=O)NCC(=O)OC", "electron_affinity_kj_per_mol": 187}
{"radical": "[C]#CC(C)(C)CC(C)(C)C", "anion": "[C-]#CC(C)(C)CC(C)(C)C", "electron_affinity_kj_per_mol": 285}
{"radical": "C#CC(CC1CC1)C(=O)[N]CC(=O)OC", "anion": "C#CC(CC1CC1)C(=O)[N-]CC(=O)OC", "electron_affinity_kj_per_mol": 314}
{"radical": "[C]#CCSCC(C)C", "anion": "[C-]#CCSCC(C)C", "electron_affinity_kj_per_mol": 317}
{"radical": "[C]#CC(CC1CC1)C(=O)NCC(=O)OC", "anion": "[C-]#CC(CC1CC1)C(=O)NCC(=O)OC", "electron_affinity_kj_per_mol": 337}
{"radical": "C(CC1=NN=N[N]1)CC1CN1", "anion": "C(Cc1nnn[n-]1)CC1CN1", "electron_affinity_kj_per_mol": 394}